## Electron affinities of radicals, computed (gas phase, 298.15 K, machine-learned potential, ±0.02 eV)

radical	anion	electron affinity (eV)
CC(C)(C)C([CH]C(N)=O)=NO	CC(C)(C)C([CH-]C(N)=O)=NO	2.104
CC(C)(C)C(CC([NH])=O)=NO	CC(C)(C)C(CC([NH-])=O)=NO	2.976
CC(C)(C)C(CC(N)=O)=N[O]	CC(C)(C)C(CC(N)=O)=N[O-]	2.291
C[Si](C)(C)[C]1CCC(N)C1=O	C[Si](C)(C)[C-]1CCC(N)C1=O	2.192
C[Si](C)(C)C1CC[C](N)C1=O	C[Si](C)(C)C1CC[C-](N)C1=O	1.202
C[Si](C)(C)C1CCC([NH])C1=O	C[Si](C)(C)C1CCC([NH-])C1=O	1.435
[CH2]C(=O)Nc1cocc1NC(C)=O	[CH2-]C(=O)Nc1cocc1NC(C)=O	2.460
CC(=O)[N]c1cocc1NC(C)=O	CC(=O)[N-]c1cocc1NC(C)=O	2.970
Cc1cccc2ccc([O])cc12	Cc1cccc2ccc([O-])cc12	2.392
[CH2]C(=O)Nc1ccc(C(C)(C)C)s1	[CH2-]C(=O)Nc1ccc(C(C)(C)C)s1	1.864
CC(=O)[N]c1ccc(C(C)(C)C)s1	CC(=O)[N-]c1ccc(C(C)(C)C)s1	2.440
CP(C)C([O])(C#N)Cc1ccc(Cl)cc1	CP(C)C([O-])(C#N)Cc1ccc(Cl)cc1	3.022
[CH2]C(=O)c1cc2ccc(C(C)C)cc2o1	[CH2-]C(=O)c1cc2ccc(C(C)C)cc2o1	2.247